## Enthalpies of isomers of C9H12F3N5O4S, calculated (isolated molecules, 298.15 K, machine-learned potential, ±1.3 kJ/mol)

| isomer | relative enthalpy (kJ/mol) |
| --- | --- |
| CS(=O)(=O)[C@@H]1C[C@H](NC(=O)Nc2cnno2)CN1C(F)(F)F | 0.0 |
| CS(=O)(=O)[C@@H]1C[C@@H](NC(=O)Nc2cnno2)CN1C(F)(F)F | 23.3 |